Relaxed molecules: calculated positions (Å); atoms in the order of the SMILES, hydrogens last

[N-]=[N+]=NCBr

Positions:
N1 -2.35 0.10 -0.81
N2 -1.36 -0.32 -0.45
N3 -0.32 -0.90 -0.11
C4 0.71 -0.03 0.40
Br5 1.43 1.19 -0.96
H6 1.53 -0.65 0.72
H7 0.36 0.62 1.20

Bonds of each atom but hydrogen, with their lengths:
N1: N2 1.13
N2: N1 1.13, N3 1.24
N3: N2 1.24, C4 1.44
C4: N3 1.44, Br5 1.96, H6 1.08, H7 1.09
Br5: C4 1.96

C=C[C@H](OC(=O)CCl)C(=O)OC

Positions:
C1 -2.09 -0.67 1.88
C2 -1.89 -0.52 0.57
C3 -0.55 -0.56 -0.09
O4 0.45 -0.86 0.87
C5 1.67 -1.12 0.35
O6 1.89 -1.24 -0.82
C7 2.66 -1.20 1.48
Cl8 4.21 -1.87 0.96
C9 -0.23 0.78 -0.73
O10 0.59 1.56 -0.33
O11 -1.02 0.98 -1.80
C12 -0.82 2.24 -2.46
H13 -3.09 -0.62 2.28
H14 -1.27 -0.85 2.56
H15 -2.72 -0.33 -0.10
H16 -0.54 -1.31 -0.89
H17 2.82 -0.19 1.86
H18 2.26 -1.82 2.28
H19 0.21 2.32 -2.79
H20 -1.04 3.06 -1.78
H21 -1.50 2.23 -3.30

Bonds of each atom but hydrogen, with their lengths:
C1: C2 1.33, H13 1.08, H14 1.08
C2: C1 1.33, C3 1.49, H15 1.08
C3: C2 1.49, O4 1.42, C9 1.52, H16 1.10
O4: C3 1.42, C5 1.35
C5: O4 1.35, O6 1.20, C7 1.50
O6: C5 1.20
C7: C5 1.50, Cl8 1.77, H17 1.09, H18 1.09
Cl8: C7 1.77
C9: C3 1.52, O10 1.20, O11 1.34
O10: C9 1.20
O11: C9 1.34, C12 1.44
C12: O11 1.44, H19 1.08, H20 1.09, H21 1.08

O=C(O)C[SiH3]

Positions:
O1 0.95 0.35 1.53
C2 1.01 -0.35 0.55
O3 2.03 -1.21 0.34
C4 0.00 -0.38 -0.56
Si5 -1.40 0.84 -0.25
H6 2.62 -1.12 1.10
H7 -0.38 -1.40 -0.66
H8 0.51 -0.16 -1.50
H9 -0.89 2.21 -0.18
H10 -2.34 0.73 -1.38
H11 -2.11 0.49 0.99

Bonds of each atom but hydrogen, with their lengths:
O1: C2 1.21
C2: O1 1.21, O3 1.35, C4 1.50
O3: C2 1.35, H6 0.97
C4: C2 1.50, Si5 1.88, H7 1.09, H8 1.09
Si5: C4 1.88, H9 1.46, H10 1.47, H11 1.47

C=C(C)C[C@H](Br)CC=O

Positions:
C1 1.60 1.23 0.41
C2 0.27 1.13 0.39
C3 -0.58 1.98 -0.51
C4 -0.44 0.13 1.26
C5 -0.96 -1.07 0.47
Br6 -1.89 -2.26 1.72
C7 0.15 -1.84 -0.23
C8 0.53 -1.22 -1.55
O9 -0.25 -0.66 -2.28
H10 2.20 0.62 1.08
H11 2.12 1.94 -0.22
H12 -1.31 2.54 0.08
H13 -1.13 1.36 -1.21
H14 0.03 2.68 -1.07
H15 0.23 -0.23 2.04
H16 -1.29 0.61 1.76
H17 -1.72 -0.78 -0.24
H18 1.03 -1.92 0.41
H19 -0.18 -2.85 -0.46
H20 1.58 -1.36 -1.86

Bonds of each atom but hydrogen, with their lengths:
C1: C2 1.33, H10 1.09, H11 1.08
C2: C1 1.33, C3 1.50, C4 1.50
C3: C2 1.50, H12 1.09, H13 1.08, H14 1.08
C4: C2 1.50, C5 1.53, H15 1.09, H16 1.10
C5: C4 1.53, Br6 1.96, C7 1.52, H17 1.08
Br6: C5 1.96
C7: C5 1.52, C8 1.51, H18 1.09, H19 1.09
C8: C7 1.51, O9 1.21, H20 1.10
O9: C8 1.21

C[C@H](N)F

Positions:
C1 0.46 -0.65 0.84
C2 -0.49 -0.08 -0.19
N3 0.19 0.70 -1.16
F4 -1.46 0.68 0.50
H5 1.00 0.17 1.32
H6 -0.10 -1.19 1.59
H7 1.17 -1.31 0.36
H8 -1.05 -0.86 -0.70
H9 0.72 1.45 -0.72
H10 -0.44 1.09 -1.83

Bonds of each atom but hydrogen, with their lengths:
C1: C2 1.51, H5 1.09, H6 1.08, H7 1.08
C2: C1 1.51, N3 1.42, F4 1.41, H8 1.09
N3: C2 1.42, H9 1.02, H10 1.00
F4: C2 1.41

C[S@](=O)[C@H](C=O)/C=C\C(F)F

Positions:
C1 1.80 -0.21 -1.40
S2 1.42 0.78 0.05
O3 2.63 0.77 0.90
C4 0.20 -0.38 0.84
C5 0.95 -1.64 1.22
O6 0.86 -2.66 0.59
C7 -0.96 -0.62 -0.08
C8 -1.92 0.25 -0.37
C9 -2.02 1.63 0.19
F10 -2.03 2.53 -0.83
F11 -3.21 1.77 0.85
H12 0.91 -0.31 -2.02
H13 2.17 -1.19 -1.10
H14 2.56 0.35 -1.93
H15 -0.07 0.17 1.75
H16 1.62 -1.54 2.08
H17 -0.96 -1.60 -0.55
H18 -2.72 -0.01 -1.05
H19 -1.22 1.91 0.88

Bonds of each atom but hydrogen, with their lengths:
C1: S2 1.80, H12 1.09, H13 1.09, H14 1.08
S2: C1 1.80, O3 1.48, C4 1.86
O3: S2 1.48
C4: S2 1.86, C5 1.51, C7 1.50, H15 1.10
C5: C4 1.51, O6 1.20, H16 1.09
O6: C5 1.20
C7: C4 1.50, C8 1.33, H17 1.09
C8: C7 1.33, C9 1.49, H18 1.08
C9: C8 1.49, F10 1.36, F11 1.37, H19 1.09
F10: C9 1.36
F11: C9 1.37

C=CO[C@H](/C=C\c1ccc(N)cc1)[S@@](C)=O

Positions:
C1 1.08 -2.08 1.82
C2 0.20 -2.99 1.42
O3 -0.81 -2.84 0.52
C4 -0.89 -1.58 -0.13
C5 -1.60 -0.58 0.71
C6 -1.21 0.69 0.92
C7 -0.04 1.37 0.34
C8 0.76 2.16 1.17
C9 1.89 2.80 0.68
C10 2.25 2.67 -0.66
N11 3.34 3.36 -1.17
C12 1.43 1.90 -1.50
C13 0.30 1.26 -1.01
S14 -1.71 -1.99 -1.74
C15 -3.32 -2.40 -1.07
O16 -1.86 -0.71 -2.47
H17 1.09 -1.06 1.47
H18 1.83 -2.38 2.53
H19 0.20 -4.00 1.80
H20 0.10 -1.23 -0.43
H21 -2.46 -0.95 1.24
H22 -1.78 1.26 1.64
H23 0.50 2.28 2.21
H24 2.50 3.40 1.34
H25 3.73 2.96 -2.01
H26 4.06 3.57 -0.50
H27 1.67 1.83 -2.55
H28 -0.34 0.72 -1.69
H29 -3.21 -3.16 -0.31
H30 -3.77 -1.49 -0.68
H31 -3.91 -2.78 -1.91

Bonds of each atom but hydrogen, with their lengths:
C1: C2 1.33, H17 1.08, H18 1.08
C2: C1 1.33, O3 1.36, H19 1.08
O3: C2 1.36, C4 1.42
C4: O3 1.42, C5 1.49, S14 1.85, H20 1.09
C5: C4 1.49, C6 1.35, H21 1.08
C6: C5 1.35, C7 1.47, H22 1.08
C7: C6 1.47, C8 1.40, C13 1.40
C8: C7 1.40, C9 1.39, H23 1.08
C9: C8 1.39, C10 1.39, H24 1.08
C10: C9 1.39, N11 1.39, C12 1.40
N11: C10 1.39, H25 1.01, H26 1.01
C12: C10 1.40, C13 1.39, H27 1.08
C13: C7 1.40, C12 1.39, H28 1.08
S14: C4 1.85, C15 1.79, O16 1.48
C15: S14 1.79, H29 1.08, H30 1.09, H31 1.09
O16: S14 1.48

C=C(C)C/N=C(\CN(C)C)OC

Positions:
C1 -1.05 -1.49 -2.35
C2 0.22 -1.53 -1.95
C3 1.37 -1.71 -2.91
C4 0.64 -1.40 -0.51
N5 -0.46 -1.32 0.42
C6 -0.89 -0.17 0.73
C7 -0.39 1.18 0.25
N8 0.89 1.52 0.84
C9 1.39 2.74 0.24
C10 0.78 1.68 2.28
O11 -1.94 -0.02 1.57
C12 -2.49 -1.23 2.08
H13 -1.86 -1.37 -1.65
H14 -1.30 -1.58 -3.40
H15 2.06 -0.87 -2.85
H16 1.93 -2.61 -2.67
H17 1.01 -1.79 -3.93
H18 1.33 -0.55 -0.42
H19 1.23 -2.29 -0.25
H20 -1.16 1.93 0.47
H21 -0.27 1.13 -0.84
H22 1.51 2.60 -0.83
H23 0.71 3.59 0.40
H24 2.36 2.99 0.67
H25 0.08 2.48 2.55
H26 0.43 0.75 2.73
H27 1.76 1.91 2.69
H28 -3.30 -0.93 2.73
H29 -1.73 -1.79 2.63
H30 -2.85 -1.86 1.27

Bonds of each atom but hydrogen, with their lengths:
C1: C2 1.33, H13 1.08, H14 1.08
C2: C1 1.33, C3 1.51, C4 1.51
C3: C2 1.51, H15 1.09, H16 1.09, H17 1.08
C4: C2 1.51, N5 1.44, H18 1.10, H19 1.10
N5: C4 1.44, C6 1.27
C6: N5 1.27, C7 1.52, O11 1.35
C7: C6 1.52, N8 1.45, H20 1.10, H21 1.10
N8: C7 1.45, C9 1.45, C10 1.45
C9: N8 1.45, H22 1.09, H23 1.10, H24 1.09
C10: N8 1.45, H25 1.10, H26 1.09, H27 1.09
O11: C6 1.35, C12 1.42
C12: O11 1.42, H28 1.08, H29 1.09, H30 1.09